Electron affinities of radicals, calculated (gas phase, 298.15 K, from a machine-learned potential, ±0.02 eV)

{"radical": "[CH2]C(=O)N1CCN(Br)CC1", "anion": "[CH2-]C(=O)N1CCN(Br)CC1", "electron_affinity_ev": 1.903}
{"radical": "[CH2]C(=O)N1CCN(C#N)CC1", "anion": "[CH2-]C(=O)N1CCN(C#N)CC1", "electron_affinity_ev": 2.120}
{"radical": "[CH2]C(=O)N1CCN(C(C)(C)C)CC1", "anion": "[CH2-]C(=O)N1CCN(C(C)(C)C)CC1", "electron_affinity_ev": 1.659}
{"radical": "[CH2]C(=O)N1CCN(C(C)=O)CC1", "anion": "[CH2-]C(=O)N1CCN(C(C)=O)CC1", "electron_affinity_ev": 1.929}
{"radical": "[CH2]C(=O)N1CCN(C(C)C)CC1", "anion": "[CH2-]C(=O)N1CCN(C(C)C)CC1", "electron_affinity_ev": 1.667}
{"radical": "[CH2]C(=O)N1CCN(C)CC1", "anion": "[CH2-]C(=O)N1CCN(C)CC1", "electron_affinity_ev": 1.682}
{"radical": "[CH2]C(=O)N1CCN(C2CC2)CC1", "anion": "[CH2-]C(=O)N1CCN(C2CC2)CC1", "electron_affinity_ev": 1.691}